Isomers of C12H19FS2 (calculated, gas phase, 298.15 K, from a machine-learned potential, ±0.2 kcal/mol):

{"isomer": "F[C@@H]1CC[C@H](C[C@@H]2CC[C@@H]3SCS[C@H]23)C1", "delta_h_relative_to_the_lowest_isomer_listed_kcal_per_mol": 0.0}
{"isomer": "F[C@@H]1CC[C@@H](C[C@@H]2CC[C@@H]3SCS[C@H]23)C1", "delta_h_relative_to_the_lowest_isomer_listed_kcal_per_mol": 0.1}
{"isomer": "F[C@@H]1CC[C@@H](C[C@H]2CC[C@H]3SCS[C@@H]23)C1", "delta_h_relative_to_the_lowest_isomer_listed_kcal_per_mol": 0.1}
{"isomer": "F[C@@H]1CC[C@@H](C[C@@H]2CC[C@H]3SCS[C@H]23)C1", "delta_h_relative_to_the_lowest_isomer_listed_kcal_per_mol": 7.1}